## Computed enthalpies of isomers (isolated molecules, 298.15 K)

### C18H19N3O2S (±0.04 eV)

isomer	relative enthalpy (eV)
O=C(O)N1C[C@H](S[C@H]2CCCc3nccnc32)Cc2ccccc21	0.000
O=[N+]([O-])c1ccccc1S[C@H]1CCCC[C@@H]1/N=N/c1ccccc1	4.710

### C16H13NS (±0.012 eV)

isomer	relative enthalpy (eV)
CS/C=C\c1cccc(-c2ccc(C#N)cc2)c1	0.000
CS/C=C/c1cccc(-c2ccc(C#N)cc2)c1	0.019

### C14H17NO (±0.011 eV)

isomer	relative enthalpy (eV)
C=C[C@H](Cc1ccccc1)N/C=C\[C@@H]1CO1	0.000
C=C[C@H](Cc1ccccc1)N/C=C\[C@H]1CO1	0.040
C=C[C@H](Cc1ccccc1)N/C=C/[C@H]1CO1	0.052
C=C[C@H](Cc1ccccc1)N/C=C/[C@@H]1CO1	0.063

### C9H11BrOS (±0.01 eV)

isomer	relative enthalpy (eV)
C[S@](=O)[C@H](Br)Cc1ccccc1	0.000
C[S@](=O)[C@@H](Br)Cc1ccccc1	0.019

### C11H16O2 (±0.01 eV)

isomer	relative enthalpy (eV)
COC[C@@H]1C=C[C@@H](CC(C)=O)C=C1	0.000
COC[C@@H]1C=C[C@H](CC(C)=O)C=C1	0.002

### C8H13N3O (±0.02 eV)

isomer	relative enthalpy (eV)
Cc1nc(C(C)(C)C)nnc1O	0.000
N#C[C@](N)(CC1CCC1)C(N)=O	0.048

### C11H18N4O2S (±0.012 eV)

isomer	relative enthalpy (eV)
CCO[C@H]1CCC[C@@H](CNC(=O)c2nnsn2)C1	0.000
CCO[C@H]1CCC[C@H](CNC(=O)c2nnsn2)C1	0.010

### C8H12O2S (±0.02 eV)

isomer	relative enthalpy (eV)
COC(C)(OC)c1cccs1	0.000
COC(Cc1cccs1)OC	0.145
CC#C[C@H](O)CC(=O)CSC	0.927
C#CCCC(=O)C[C@H](O)SC	1.043
CC(=O)CCC=C=C[S@](C)=O	1.434
CS(=O)(=O)CC=C=CC1CC1	1.866